Vibrations (computed, gas phase, harmonic)

Nc1ncc(C(F)(F)F)cn1, C5H4F3N3:

Frequencies (harmonic, cm-1): 13, 87, 170, 192, 229, 321, 370, 411, 423, 442, 523, 546, 585, 620, 651, 662, 774, 825, 891, 984, 1006, 1037, 1054, 1121, 1176, 1192, 1254, 1338, 1359, 1405, 1440, 1520, 1607, 1642, 1667, 3187, 3188, 3626, 3766
Zero-point energy: 259 kJ/mol
Entropy at 298.15 K (vibrations below 60 cm^-1 counted as 60): 397.2 J/(mol K)
Rotational constants (GHz): 2.924, 0.659, 0.593

O[C@H]1O[C@@H]1Cl, C2H3ClO2:

Frequencies (harmonic, cm-1): 234, 273, 300, 409, 560, 799, 817, 952, 1095, 1108, 1175, 1249, 1307, 1328, 1520, 3162, 3193, 3840
Zero-point energy: 140 kJ/mol
Entropy at 298.15 K (vibrations below 60 cm^-1 counted as 60): 304.1 J/(mol K)
Rotational constants (GHz): 12.935, 2.288, 2.106

C#C/C(CC(=O)O)=N\C, C6H7NO2:

Frequencies (harmonic, cm-1): 37, 69, 99, 131, 212, 226, 253, 339, 396, 445, 521, 640, 652, 666, 677, 684, 814, 891, 916, 956, 1083, 1128, 1132, 1210, 1241, 1295, 1374, 1440, 1446, 1497, 1502, 1520, 1694, 1829, 2155, 3040, 3064, 3102, 3125, 3127, 3270, 3454
Zero-point energy: 319 kJ/mol
Entropy at 298.15 K (vibrations below 60 cm^-1 counted as 60): 404.9 J/(mol K)
Rotational constants (GHz): 2.839, 1.052, 0.775

N#C[C@H]1C(=O)NC(=O)[C@H]1B(O)O, C5H5BN2O4:

Frequencies (harmonic, cm-1): 45, 68, 114, 141, 155, 170, 258, 343, 373, 390, 450, 477, 536, 562, 612, 619, 649, 679, 738, 744, 752, 814, 894, 942, 973, 1025, 1083, 1118, 1176, 1208, 1230, 1260, 1322, 1365, 1380, 1389, 1477, 1793, 1854, 2298, 3027, 3122, 3621, 3721, 3854
Zero-point energy: 304 kJ/mol
Entropy at 298.15 K (vibrations below 60 cm^-1 counted as 60): 428.5 J/(mol K)
Rotational constants (GHz): 1.308, 0.888, 0.600